# Computed enthalpies of isomers (gas phase, 298.15 K)

## C12H21N5O2 (±0.013 eV)

isomer	ΔH relative to the lowest isomer listed (eV)
CC[C@H]1CC[C@H](NC(=O)Nc2nc[nH]c2NC)OC1	0.000
CC[C@H]1CC[C@@H](NC(=O)Nc2nc[nH]c2NC)OC1	0.039

## C6H7F3OS (±0.009 eV)

isomer	ΔH relative to the lowest isomer listed (eV)
O=C(/C=C/CS)CC(F)(F)F	0.000
O=C(/C=C\CS)CC(F)(F)F	0.039

## C7H6F3N3O3S (±0.03 eV)

isomer	ΔH relative to the lowest isomer listed (eV)
Cc1csc(C(=O)N/C(=N\O)OC(F)(F)F)n1	0.000
NS(=O)(=O)c1ccncc1/C=N/OC(F)(F)F	0.853
O=S(=O)(c1ccc(F)nn1)[C@H]1N[C@]1(O)C(F)F	2.068